## Calculated heats of reaction (isolated molecules, 298.15 K, machine-learned potential, ±2 kJ/mol)

| reaction | type | reaction enthalpy (kJ/mol) |
| --- | --- | --- |
| C[Si](C)(C)C(O)(S)Cl + hydrogen chloride (Cl) → C[Si](C)(C)C(O)S + chlorine (ClCl) | reverse of the chlorination of a saturated carbon | 136 |
| C[Si](C)(C)C(=O)S + hydrogen ([H][H]) → C[Si](C)(C)C(O)S | reverse of the loss of hydrogen from the alcohol | -48 |
| hydrogen cyanide (C#N) + CC(O)S → N#CC(O)S + methane (C) | reverse of the exchange of groups with methane | -1 |
| NC(=O)C(O)S → N#CC(O)S + water (O) | reverse of the addition of water to the C≡N bond | 107 |
| NC(=O)C(O)(S)Cl + hydrogen chloride (Cl) → NC(=O)C(O)S + chlorine (ClCl) | reverse of the chlorination of a saturated carbon | 122 |
| CC(O)S + formamide (NC=O) → NC(=O)C(O)S + methane (C) | reverse of the exchange of groups with methane | -32 |